## Bond lengths and angles, calculated (isolated molecules, atoms numbered as in the SMILES, hydrogens last)

### FC(F)(F)O[C@H]1N[C@H]2CCC[C@H]2[C@@H]2CCCC[C@H]21

bond,length (Å)
F1-C2,1.343
C2-F3,1.325
C2-F4,1.346
C2-O5,1.327
O5-C6,1.481
C6-N7,1.416
N7-C8,1.456
C8-C9,1.523
C9-C10,1.542
C10-C11,1.543
C11-C12,1.537
C12-C13,1.539
C13-C14,1.526
C14-C15,1.525
C15-C16,1.526
C16-C17,1.526
C17-C18,1.523
C18-C6,1.516
C12-C8,1.530
C18-C13,1.531

angle,value (degrees)
F1-C2-F3,108.0
F1-C2-F4,105.7
F1-C2-O5,113.4
F3-C2-F4,107.6
F3-C2-O5,109.2
F4-C2-O5,112.7
C2-O5-C6,115.1
O5-C6-N7,110.2
O5-C6-C18,105.6
N7-C6-C18,112.2
C6-N7-C8,119.2
N7-C8-C9,109.4
N7-C8-C12,108.7
C9-C8-C12,103.1

### OCC[C@H]1C[C@H](/C=N\O)N[C@H]1C(F)F

bond,length (Å)
O1-C2,1.422
C2-C3,1.514
C3-C4,1.522
C4-C5,1.535
C5-C6,1.547
C6-C7,1.499
C7=N8,1.275
N8-O9,1.409
C6-N10,1.471
N10-C11,1.452
C11-C12,1.516
C12-F13,1.363
C12-F14,1.364
C11-C4,1.531

angle,value (degrees)
O1-C2-C3,107.8
C2-C3-C4,112.2
C3-C4-C5,114.2
C3-C4-C11,115.8
C5-C4-C11,103.6
C4-C5-C6,105.1
C5-C6-C7,112.9
C5-C6-N10,104.9
C7-C6-N10,109.7
C6-C7-N8,125.9
C7-N8-O9,110.3
C6-N10-C11,109.3
N10-C11-C12,113.4
N10-C11-C4,102.6

### OCC[C@H]1C[C@@H](/C=N/O)N[C@H]1C(F)F

bond,length (Å)
O1-C2,1.425
C2-C3,1.513
C3-C4,1.525
C4-C5,1.528
C5-C6,1.525
C6-C7,1.491
C7=N8,1.272
N8-O9,1.404
C6-N10,1.463
N10-C11,1.462
C11-C12,1.517
C12-F13,1.360
C12-F14,1.364
C11-C4,1.544

angle,value (degrees)
O1-C2-C3,108.8
C2-C3-C4,114.1
C3-C4-C5,113.9
C3-C4-C11,118.6
C5-C4-C11,102.4
C4-C5-C6,102.3
C5-C6-C7,113.4
C5-C6-N10,102.4
C7-C6-N10,110.1
C6-C7-N8,119.2
C7-N8-O9,110.7
C6-N10-C11,110.7
N10-C11-C12,109.4
N10-C11-C4,104.8

### OCC[C@H]1C[C@@H](/C=N/O)N[C@@H]1C(F)F

bond,length (Å)
O1-C2,1.421
C2-C3,1.520
C3-C4,1.522
C4-C5,1.531
C5-C6,1.525
C6-C7,1.489
C7=N8,1.273
N8-O9,1.402
C6-N10,1.464
N10-C11,1.461
C11-C12,1.514
C12-F13,1.364
C12-F14,1.362
C11-C4,1.544

angle,value (degrees)
O1-C2-C3,113.1
C2-C3-C4,113.8
C3-C4-C5,113.7
C3-C4-C11,114.0
C5-C4-C11,103.7
C4-C5-C6,103.2
C5-C6-C7,113.3
C5-C6-N10,101.1
C7-C6-N10,110.0
C6-C7-N8,119.4
C7-N8-O9,110.7
C6-N10-C11,108.4
N10-C11-C12,112.9
N10-C11-C4,105.6